Conformers, calculated (isolated molecules, atoms numbered as in the SMILES, hydrogens last, ±0.1 kcal/mol)

CO[C@]1(CCCc2conn2)CCCNCC1

conformer: shape, ΔE (kcal/mol)
- 1: C1-O2-C3-C4 -60°; O2-C3-C4-C5 -55°; C3-C4-C5-C6 175°; C4-C5-C6-C7 -61°; C5-C6-C7-C8 124°, 0.00
- 2: C1-O2-C3-C4 54°; O2-C3-C4-C5 56°; C3-C4-C5-C6 -168°; C4-C5-C6-C7 179°; C5-C6-C7-C8 111°, 0.02
- 3: C1-O2-C3-C4 169°; O2-C3-C4-C5 -73°; C3-C4-C5-C6 65°; C4-C5-C6-C7 61°; C5-C6-C7-C8 -93°, 0.71
- 4: C1-O2-C3-C4 -170°; O2-C3-C4-C5 65°; C3-C4-C5-C6 -173°; C4-C5-C6-C7 68°; C5-C6-C7-C8 -108°, 0.96
- 5: C1-O2-C3-C4 -62°; O2-C3-C4-C5 -54°; C3-C4-C5-C6 172°; C4-C5-C6-C7 63°; C5-C6-C7-C8 -116°, 1.20

CO[C@]1(CCN(C)C)O[C@](F)(OC(F)(F)F)S[C@H]1N

- 1: C1-O2-C3-C4 59°; O2-C3-C4-C5 53°; C3-C4-C5-N6 80°; C4-C5-N6-C7 78°; O9-C10-O12-C13 75°; hydrogen bond N19-H···N6 2.29 Å, 0.00
- 2: C1-O2-C3-C4 64°; O2-C3-C4-C5 -143°; C3-C4-C5-N6 -70°; C4-C5-N6-C7 157°; O9-C10-O12-C13 -166°; hydrogen bond N19-H···N6 2.10 Å, 1.93
- 3: C1-O2-C3-C4 58°; O2-C3-C4-C5 55°; C3-C4-C5-N6 -174°; C4-C5-N6-C7 170°; O9-C10-O12-C13 75°, 2.25
- 4: C1-O2-C3-C4 55°; O2-C3-C4-C5 56°; C3-C4-C5-N6 179°; C4-C5-N6-C7 -64°; O9-C10-O12-C13 -37°, 2.32
- 5: C1-O2-C3-C4 58°; O2-C3-C4-C5 167°; C3-C4-C5-N6 48°; C4-C5-N6-C7 -171°; O9-C10-O12-C13 75°; hydrogen bond N19-H···N6 2.20 Å, 2.86